## Enthalpies of isomers (computed, gas phase, 298.15 K)

### C11H12O (±0.2 kcal/mol)

| isomer | ΔH relative to the lowest isomer listed (kcal/mol) |
| --- | --- |
| C/C(=C\c1ccccc1)[C@H]1CO1 | 0.0 |
| C/C(=C/c1ccccc1)[C@H]1CO1 | 0.3 |

### C9H17NO (±0.2 kcal/mol)

| isomer | ΔH relative to the lowest isomer listed (kcal/mol) |
| --- | --- |
| CCC/C=C/C(=O)CN(C)C | 0.0 |
| CCC/C=C\C(=O)CN(C)C | 1.7 |

### C11H12N2OS3 (±0.3 kcal/mol)

| isomer | ΔH relative to the lowest isomer listed (kcal/mol) |
| --- | --- |
| CS[C@]1(C#N)CS[C@H](/C=C/c2cc(O)ns2)C1 | 0.0 |
| CS[C@]1(C#N)CS[C@@H](/C=C/c2cc(O)ns2)C1 | 0.5 |
| CS[C@]1(C#N)CS[C@H](/C=C\c2cc(O)ns2)C1 | 1.8 |
| CS[C@]1(C#N)CS[C@@H](/C=C\c2cc(O)ns2)C1 | 2.2 |

### C7H13NS (±0.19 kcal/mol)

| isomer | ΔH relative to the lowest isomer listed (kcal/mol) |
| --- | --- |
| CN(C)[C@H]1CC[C@H]2S[C@H]21 | 0.0 |
| CN(C)[C@H]1CC[C@@H]2S[C@H]12 | 1.3 |

### C9H17NO (±0.2 kcal/mol)

| isomer | ΔH relative to the lowest isomer listed (kcal/mol) |
| --- | --- |
| CN(C)[C@H]1C[C@H](C2CC2)CO1 | 0.0 |
| CN(C)[C@H]1C[C@@H](C2CC2)CO1 | 0.3 |

### C11H10F3N3O3 (±0.9 kcal/mol)

| isomer | ΔH relative to the lowest isomer listed (kcal/mol) |
| --- | --- |
| C=Cc1cc(N(C(C)=O)C(C)=O)nc(OC(F)(F)F)n1 | 0.0 |
| COc1c([C@H](CO)OC(F)(F)F)ncc2nccnc12 | 27.3 |

### C8H12 (±0.4 kcal/mol)

| isomer | ΔH relative to the lowest isomer listed (kcal/mol) |
| --- | --- |
| C=C(C)C=C=CCC | 0.0 |
| C1=C(C2CCC2)CC1 | 7.9 |
| C1=C[C@H](C2CCC2)C1 | 10.4 |
| CCC#CCC1CC1 | 12.8 |
| C=C(C)C1=C[C@H]1CC | 19.1 |

### C10H10N6S (±0.7 kcal/mol)

| isomer | ΔH relative to the lowest isomer listed (kcal/mol) |
| --- | --- |
| c1cncc(/N=N/[C@H]2CNCc3nnsc32)c1 | 0.0 |
| CC(C)[C@H](c1cnnc(C#N)c1)c1nnns1 | 3.1 |
| C(=N\c1nncc2nnccc12)/[C@H]1CNSC1 | 10.0 |